Computed tautomers (isolated molecules, 298.15 K, machine-learned potential, ±3 kJ/mol):

tautomer A	tautomer B	ΔH (A to B) (kJ/mol)	ΔG (A to B) (kJ/mol)
C=CCCC(=O)OC(=O)Cc1ccc(C#N)cc1	C=CCCC(=O)OC(O)=Cc1ccc(C#N)cc1	55	57
C=CCCC(=O)OC(=O)Cc1ccc(C#N)cc1	C=CCC=C(O)OC(O)=Cc1ccc(C#N)cc1	160	161
C=CCCC(=O)OC(=O)Cc1ccc(C#N)cc1	C=CCC=C(O)OC(=O)Cc1ccc(C#N)cc1	76	78